# Reaction enthalpies from bond strengths (computed, isolated molecules, 298.15 K, bond dissociation enthalpies in kcal/mol, ±0.5 kcal/mol)

C=COCC=CS + OO -> C=C(O)OCC=CS + O
Broken: C-H in C=COCC=CS 110.7, O-O in OO 50.1
Formed: C-O in C=C(O)OCC=CS 113.9, H-O in O 118.6
ΔH = 160.8 - 232.5 = -71.7 kcal/mol